Conformers of C#CC[C@H]1CCC=C1S(C)(=O)=O (computed, gas phase, atoms numbered as in the SMILES, hydrogens last, machine-learned potential, ±0.4 kJ/mol)

conformer,shape,relative energy (kJ/mol)
1,C2-C3-C4-C5 67°; C7-C8-S9-C10 -113°,0.00
2,C2-C3-C4-C5 -59°; C7-C8-S9-C10 89°,0.18
3,C2-C3-C4-C5 -53°; C7-C8-S9-C10 -109°,1.23
4,C2-C3-C4-C5 61°; C7-C8-S9-C10 -114°,3.28